Computed conformers (gas phase, atoms numbered as in the SMILES, hydrogens last, from a machine-learned potential, ±0.4 kJ/mol):

C[Si](C)(C)[P@H]CC(F)(F)F:

conformer	shape	relative energy (kJ/mol)
1	C1-Si2-P5-C6 49°; Si2-P5-C6-C7 -178°; P5-C6-C7-F8 59°	0.00
2	C1-Si2-P5-C6 -49°; Si2-P5-C6-C7 -56°; P5-C6-C7-F8 68°	0.46
3	C1-Si2-P5-C6 -71°; Si2-P5-C6-C7 -96°; P5-C6-C7-F8 62°	4.44

C[Si](C)(C)[P@H]CCC#N:

conformer	shape	relative energy (kJ/mol)
1	C1-Si2-P5-C6 -69°; Si2-P5-C6-C7 -174°; P5-C6-C7-C8 -178°	0.00
2	C1-Si2-P5-C6 18°; Si2-P5-C6-C7 96°; P5-C6-C7-C8 -70°	0.13
3	C1-Si2-P5-C6 -65°; Si2-P5-C6-C7 -169°; P5-C6-C7-C8 68°	0.96
4	C1-Si2-P5-C6 54°; Si2-P5-C6-C7 94°; P5-C6-C7-C8 180°	2.67
5	C1-Si2-P5-C6 168°; Si2-P5-C6-C7 -177°; P5-C6-C7-C8 -65°	4.58

C[Si](C)(C)[P@H]CCc1ccccc1:

conformer	shape	relative energy (kJ/mol)
1	C1-Si2-P5-C6 143°; Si2-P5-C6-C7 105°; P5-C6-C7-C8 -66°; C6-C7-C8-C9 -69°	0.00
2	C1-Si2-P5-C6 -71°; Si2-P5-C6-C7 -174°; P5-C6-C7-C8 65°; C6-C7-C8-C9 -104°	2.74
3	C1-Si2-P5-C6 173°; Si2-P5-C6-C7 -172°; P5-C6-C7-C8 -178°; C6-C7-C8-C9 -90°	3.58
4	C1-Si2-P5-C6 175°; Si2-P5-C6-C7 94°; P5-C6-C7-C8 -179°; C6-C7-C8-C9 -87°	5.51

C[Si](C)(C)[P@H]CS(C)(=O)=O:

conformer	shape	relative energy (kJ/mol)
1	C1-Si2-P5-C6 138°; Si2-P5-C6-S7 83°; P5-C6-S7-C8 64°	0.00
2	C1-Si2-P5-C6 -47°; Si2-P5-C6-S7 -57°; P5-C6-S7-C8 -171°	0.95
3	C1-Si2-P5-C6 74°; Si2-P5-C6-S7 -46°; P5-C6-S7-C8 -54°	3.95
4	C1-Si2-P5-C6 -71°; Si2-P5-C6-S7 -170°; P5-C6-S7-C8 -62°	5.50
5	C1-Si2-P5-C6 -95°; Si2-P5-C6-S7 76°; P5-C6-S7-C8 172°	6.94